**Bond dissociation enthalpies (computed, gas phase, 298.15 K, ±0.6 kcal/mol)**

**CC(C)(C)c1ccc(S(C)(=O)=O)cn1**

| bond | radicals formed | bond dissociation enthalpy (kcal/mol) |
| --- | --- | --- |
| C-H | CC(C)(C)c1c[c]c(S(C)(=O)=O)cn1 + hydrogen atom, [H] | 113.4 |
| C-H | CC(C)(C)c1[c]cc(S(C)(=O)=O)cn1 + hydrogen atom, [H] | 112.3 |
| C-H | CC(C)(C)c1ccc(S(C)(=O)=O)[c]n1 + hydrogen atom, [H] | 107.5 |
| C-H | [CH2]S(=O)(=O)c1ccc(C(C)(C)C)nc1 + hydrogen atom, [H] | 104.3 |
| C-H | [CH2]C(C)(C)c1ccc(S(C)(=O)=O)cn1 + hydrogen atom, [H] | 102.5 |
| C-C | tert-butyl radical, C[C](C)C + CS(=O)(=O)c1cc[c]nc1 | 97.2 |
| C-S | CC(C)(C)c1cc[c]cn1 + C[S](=O)=O | 82.9 |
| C-C | methyl radical, [CH3] + C[C](C)c1ccc(S(C)(=O)=O)cn1 | 75.3 |
| C-S | CC(C)(C)c1ccc([S](=O)=O)cn1 + methyl radical, [CH3] | 72.0 |

**CN(C)c1cccc(C(=O)NCS)c1**

| bond | radicals formed | bond dissociation enthalpy (kcal/mol) |
| --- | --- | --- |
| C-H | CN(C)c1c[c]cc(C(=O)NCS)c1 + hydrogen atom, [H] | 112.4 |
| C-H | CN(C)c1cc[c]c(C(=O)NCS)c1 + hydrogen atom, [H] | 112.2 |
| C-H | CN(C)c1[c]ccc(C(=O)NCS)c1 + hydrogen atom, [H] | 111.5 |
| C-H | CN(C)c1[c]c(C(=O)NCS)ccc1 + hydrogen atom, [H] | 110.6 |
| N-H | CN(C)c1cccc(C(=O)[N]CS)c1 + hydrogen atom, [H] | 106.2 |
| C-C | CN(C)c1c[c]ccc1 + O=[C]NCS | 103.1 |
| C-N | CN(C)c1cccc([C]=O)c1 + [NH]CS | 96.5 |
| C-N | C[N]C + O=C(NCS)c1c[c]ccc1 | 95.7 |
| C-H | CN(C)c1cccc(C(=O)N[CH]S)c1 + hydrogen atom, [H] | 91.7 |
| C-H | [CH2]N(C)c1cccc(C(=O)NCS)c1 + hydrogen atom, [H] | 90.2 |
| C-N | CN(C)c1cccc(C([NH])=O)c1 + [CH2]S | 89.3 |
| S-H | CN(C)c1cccc(C(=O)NC[S])c1 + hydrogen atom, [H] | 88.5 |
| C-N | methyl radical, [CH3] + C[N]c1cccc(C(=O)NCS)c1 | 71.6 |
| C-S | [CH2]NC(=O)c1cccc(N(C)C)c1 + sulfanyl radical, [SH] | 68.9 |

**FC(F)(F)c1ccc2cc(C3CC3)oc2c1**

| bond | radicals formed | bond dissociation enthalpy (kcal/mol) |
| --- | --- | --- |
| C-C | FC(F)(F)c1ccc2c[c]oc2c1 + [CH]1CC1 | 122.4 |
| C-H | FC(F)(F)c1ccc2[c]c(C3CC3)oc2c1 + hydrogen atom, [H] | 120.3 |
| C-F | fluorine atom, [F] + F[C](F)c1ccc2cc(C3CC3)oc2c1 | 119.2 |
| C-H | FC(F)(F)c1[c]c2oc(C3CC3)cc2cc1 + hydrogen atom, [H] | 116.5 |
| C-H | FC(F)(F)c1[c]cc2cc(C3CC3)oc2c1 + hydrogen atom, [H] | 114.5 |
| C-H | FC(F)(F)c1c[c]c2cc(C3CC3)oc2c1 + hydrogen atom, [H] | 113.9 |
| C-C | F[C](F)F + [c]1ccc2cc(C3CC3)oc2c1 | 111.3 |
| C-H | FC(F)(F)c1ccc2cc(C3[CH]C3)oc2c1 + hydrogen atom, [H] | 109.0 |
| C-H | FC(F)(F)c1ccc2cc([C]3CC3)oc2c1 + hydrogen atom, [H] | 95.6 |

**CSc1cc2ccc(OC(C)=O)cc2o1**

| bond | radicals formed | bond dissociation enthalpy (kcal/mol) |
| --- | --- | --- |
| C-H | CSc1[c]c2ccc(OC(C)=O)cc2o1 + hydrogen atom, [H] | 120.5 |
| C-H | CSc1cc2ccc(OC(C)=O)[c]c2o1 + hydrogen atom, [H] | 115.5 |
| C-H | CSc1cc2c[c]c(OC(C)=O)cc2o1 + hydrogen atom, [H] | 114.4 |
| C-H | CSc1cc2[c]cc(OC(C)=O)cc2o1 + hydrogen atom, [H] | 113.8 |
| C-O | CSc1cc2cc[c]cc2o1 + CC([O])=O | 99.7 |
| C-H | [CH2]C(=O)Oc1ccc2cc(SC)oc2c1 + hydrogen atom, [H] | 98.6 |
| C-H | [CH2]Sc1cc2ccc(OC(C)=O)cc2o1 + hydrogen atom, [H] | 95.8 |
| C-S | C[S] + CC(=O)Oc1ccc2c[c]oc2c1 | 94.0 |
| C-C | CSc1cc2ccc(O[C]=O)cc2o1 + methyl radical, [CH3] | 93.1 |
| C-O | CSc1cc2ccc([O])cc2o1 + acetyl radical, C[C]=O | 71.6 |
| C-S | methyl radical, [CH3] + CC(=O)Oc1ccc2cc([S])oc2c1 | 60.6 |